Calculated bonds broken and formed (isolated molecules, 298.15 K, bond dissociation enthalpies in kJ/mol, ±2 kJ/mol)

FCc1cc(F)no1 + methane (C) -> Cc1cc(F)no1 + fluoromethane (CF): ΔH 0 kJ/mol
  broken: C-C in FCc1cc(F)no1 459, C-H in methane (C) 438
  formed: C-C in Cc1cc(F)no1 474, C-H in fluoromethane (CF) 423

N#Cc1cc(CN)on1 + hydrogen chloride (Cl) -> N#Cc1cc(CCl)on1 + ammonia (N): ΔH 5 kJ/mol
  broken: C-N in N#Cc1cc(CN)on1 307, Cl-H in hydrogen chloride (Cl) 431
  formed: C-Cl in N#Cc1cc(CCl)on1 284, N-H in ammonia (N) 449